Interaction energies, calculated (gas phase, molecules kept rigid in the shapes that they have in contact, zero with the same shapes far apart, ±0.4 kJ/mol)

ClC(Cl)Br and Oc1ccccc1, Br···C

| distance (Å) | energy (kJ/mol) |
| --- | --- |
| 3.55 | -12.4 |
| 3.75 | -22.7 |
| 3.95 | -25.1 |
| 4.15 | -23.7 |
| 4.35 | -20.9 |
| 4.65 | -16.2 |
| 4.95 | -12.1 |
| 5.45 | -7.4 |
| 5.95 | -4.6 |
| 6.95 | -2.0 |
| 7.95 | -1.0 |
| 9.95 | -0.3 |

O=CC/C=C/O and CO, H···O

| distance (Å) | energy (kJ/mol) |
| --- | --- |
| 1.56 | -33.0 |
| 1.76 | -48.7 |
| 1.96 | -52.3 |
| 2.16 | -50.3 |
| 2.36 | -45.8 |
| 2.66 | -38.0 |
| 2.96 | -30.7 |
| 3.46 | -21.0 |
| 3.96 | -13.9 |
| 4.96 | -4.8 |
| 5.96 | -1.0 |
| 7.96 | 0.3 |

C/N=C(/[SiH3])CO and ClC(Cl)Cl, Si···Cl

| distance (Å) | energy (kJ/mol) |
| --- | --- |
| 3.27 | -21.1 |
| 3.47 | -29.6 |
| 3.67 | -31.7 |
| 3.87 | -30.3 |
| 4.07 | -27.2 |
| 4.37 | -21.6 |
| 4.67 | -16.3 |
| 5.17 | -9.7 |
| 5.67 | -5.6 |
| 6.67 | -1.9 |
| 7.67 | -0.7 |
| 9.67 | -0.1 |

c1ccccc1 and FC(F)F, C···C

| distance (Å) | energy (kJ/mol) |
| --- | --- |
| 3.15 | -9.7 |
| 3.35 | -15.7 |
| 3.55 | -17.1 |
| 3.75 | -16.3 |
| 3.95 | -14.5 |
| 4.25 | -11.6 |
| 4.55 | -9.0 |
| 5.05 | -5.7 |
| 5.55 | -3.7 |
| 6.55 | -1.7 |
| 7.55 | -0.9 |
| 9.55 | -0.3 |